Electron affinities of radicals, computed (isolated molecules, 298.15 K, from a machine-learned potential, ±0.5 kcal/mol)

radical: anion | electron affinity (kcal/mol)
[O]C1CCCC1: [O-]C1CCCC1 | 42.8
[CH2]C(=O)c1sncc1N: [CH2-]C(=O)c1sncc1N | 56.0
CC(=O)c1sncc1[NH]: CC(=O)c1sncc1[NH-] | 57.8
[NH]c1nc(C=O)c(F)o1: [NH-]c1nc(C=O)c(F)o1 | 59.8
[CH2]C(=O)SCC#N: [CH2-]C(=O)SCC#N | 62.6
CC(=O)S[CH]C#N: CC(=O)S[CH-]C#N | 48.9
[CH2]C(=O)c1cnc[nH]1: [CH2-]C(=O)c1cnc[nH]1 | 52.3
CC(=O)C1=CN=C[N]1: CC(=O)c1cnc[n-]1 | 75.0
O=C([CH]CO)N=CBr: O=C([CH-]CO)N=CBr | 62.9
[O]CCC(=O)N=CBr: O=C(CC[O-])N=CBr | 53.9
[O]C(CCO)CON=O: O=NOCC([O-])CCO | 72.2
[O]CCC(O)CON=O: O=NOCC(O)CC[O-] | 66.5
[NH]Cc1c[nH]cn1: [NH-]Cc1c[nH]cn1 | 17.1
NCC1=C[N]C=N1: NCc1c[n-]cn1 | 61.4
[O]CCc1ccncc1: [O-]CCc1ccncc1 | 52.8
[C]#CCC(C)CBr: [C-]#CCC(C)CBr | 72.5